Bond strengths, computed (gas phase, 298.15 K, machine-learned potential, ±0.5 kcal/mol):

**CCN1CCC(Cl)C1**

bond	radicals formed	bond dissociation enthalpy (kcal/mol)
C-H	[CH2]CN1CCC(Cl)C1 + [H]	101.5
C-H	CCN1C[CH]C(Cl)C1 + [H]	97.6
C-H	CCN1CC[C](Cl)C1 + [H]	95.4
C-H	C[CH]N1CCC(Cl)C1 + [H]	92.4
C-H	CCN1[CH]CC(Cl)C1 + [H]	91.1
C-H	CCN1[CH]C(Cl)CC1 + [H]	87.2
C-Cl	CCN1C[CH]CC1 + [Cl]	82.8
C-C	[CH3] + [CH2]N1CCC(Cl)C1	82.2
C-N	[CH2]C + ClC1CC[N]C1	77.3

**CCN1CCC(N(C)C)C1**

bond	radicals formed	bond dissociation enthalpy (kcal/mol)
C-H	[CH2]CN1CCC(N(C)C)C1 + [H]	101.5
C-H	CCN1C[CH]C(N(C)C)C1 + [H]	98.9
C-H	[CH2]N(C)C1CCN(CC)C1 + [H]	93.1
C-H	C[CH]N1CCC(N(C)C)C1 + [H]	92.0
C-H	CCN1[CH]C(N(C)C)CC1 + [H]	91.6
C-H	CCN1CC[C](N(C)C)C1 + [H]	91.5
C-H	CCN1[CH]CC(N(C)C)C1 + [H]	90.9
C-C	[CH3] + [CH2]N1CCC(N(C)C)C1	81.6
C-N	CCN1CCC([N]C)C1 + [CH3]	78.2
C-N	[CH2]C + CN(C)C1CC[N]C1	77.9
C-N	CCN1C[CH]CC1 + C[N]C	77.6

**CCN1CCC(N)C1**

bond	radicals formed	bond dissociation enthalpy (kcal/mol)
C-H	[CH2]CN1CCC(N)C1 + [H]	101.5
N-H	CCN1CCC([NH])C1 + [H]	99.8
C-H	CCN1C[CH]C(N)C1 + [H]	97.7
C-H	C[CH]N1CCC(N)C1 + [H]	92.4
C-H	CCN1CC[C](N)C1 + [H]	91.7
C-H	CCN1[CH]CC(N)C1 + [H]	91.5
C-H	CCN1[CH]C(N)CC1 + [H]	91.0
C-N	CCN1C[CH]CC1 + [NH2]	84.8
C-C	[CH3] + [CH2]N1CCC(N)C1	82.1
C-N	[CH2]C + NC1CC[N]C1	77.9

**CCN1CCC(S)C1**

bond	radicals formed	bond dissociation enthalpy (kcal/mol)
C-H	[CH2]CN1CCC(S)C1 + [H]	101.6
C-H	CCN1C[CH]C(S)C1 + [H]	96.0
C-H	C[CH]N1CCC(S)C1 + [H]	92.4
C-H	CCN1CC[C](S)C1 + [H]	92.3
C-H	CCN1[CH]CC(S)C1 + [H]	91.1
C-H	CCN1[CH]C(S)CC1 + [H]	89.7
S-H	CCN1CCC([S])C1 + [H]	87.7
C-C	[CH3] + [CH2]N1CCC(S)C1	82.1
C-N	[CH2]C + SC1CC[N]C1	78.2
C-S	CCN1C[CH]CC1 + [SH]	72.6

**CCN1CCC(SC)C1**

bond	radicals formed	bond dissociation enthalpy (kcal/mol)
C-H	[CH2]CN1CCC(SC)C1 + [H]	101.6
C-H	CCN1C[CH]C(SC)C1 + [H]	97.7
C-H	[CH2]SC1CCN(CC)C1 + [H]	93.6
C-H	C[CH]N1CCC(SC)C1 + [H]	92.6
C-H	CCN1CC[C](SC)C1 + [H]	91.7
C-H	CCN1[CH]CC(SC)C1 + [H]	91.4
C-H	CCN1[CH]C(SC)CC1 + [H]	89.0
C-C	[CH3] + [CH2]N1CCC(SC)C1	82.4
C-N	[CH2]C + CSC1CC[N]C1	78.3
C-S	CCN1CCC([S])C1 + [CH3]	74.2
C-S	CCN1C[CH]CC1 + C[S]	70.9

**CCN1CCCC1**

bond	radicals formed	bond dissociation enthalpy (kcal/mol)
C-H	[CH2]CN1CCCC1 + [H]	101.5
C-H	CCN1C[CH]CC1 + [H]	97.4
C-H	C[CH]N1CCCC1 + [H]	92.3
C-H	CCN1[CH]CCC1 + [H]	91.0
C-C	[CH3] + [CH2]N1CCCC1	82.2
C-N	[CH2]C + C1CC[N]C1	77.5